## Enthalpies of isomers of C6H5BrO2, computed (gas phase, 298.15 K, from a machine-learned potential, ±1.7 kJ/mol)

isomer	relative enthalpy (kJ/mol)
O=C(Br)Cc1ccco1	0.0
CC(=O)c1cocc1Br	31.4
C#C[C@H]1C[C@H](Br)C(=O)O1	108.8
C=C/C=C(\Br)C(=O)C=O	111.5
C#CCC(=O)CC(=O)Br	120.5